## Enthalpies of isomers (calculated, isolated molecules, 298.15 K, machine-learned potential, ±1.2 kJ/mol)

### C12H14ClFN2

isomer: relative enthalpy (kJ/mol)
C[C@H](CC#N)c1[nH]c2c(c1F)[C@@H](Cl)CCC2: 0
C[C@H](CC#N)c1[nH]c2c(c1F)[C@H](Cl)CCC2: 0

### C8H11Cl

C=C(C)[C@H]1CCC=C1Cl: 0
C=C/C=C/[C@H]1C[C@H]1CCl: 90
C=C(C)C(=C)/C=C/CCl: 57
C=CC/C=C/C=C/CCl: 70
C#CC[C@H]1CC[C@@H]1CCl: 141

### C10H8FN

C/C(=C/C#N)c1ccc(F)cc1: 5
C/C(=C\C#N)c1ccc(F)cc1: 0

### C13H15BrN2O4

O=C(O[C@]1(Br)CC[C@@H](/C=N\O)C1)c1ccccc1NO: 0
O=C(O[C@]1(Br)CC[C@H](/C=N\O)C1)c1ccccc1NO: 2
O=C(O[C@]1(Br)CC[C@H](/C=N/O)C1)c1ccccc1NO: 0
O=C(O[C@]1(Br)CC[C@@H](/C=N/O)C1)c1ccccc1NO: 2